Electron affinities of radicals (computed, gas phase, 298.15 K, ±0.02 eV)

radical: anion, electron affinity (eV)
C#CC[C](CO)C(N)=O: C#CC[C-](CO)C(N)=O, 1.912
C#CCC(CO)C([NH])=O: C#CCC(CO)C([NH-])=O, 3.531
[C]#CCC(CO)C(N)=O: [C-]#CCC(CO)C(N)=O, 3.655